Bond lengths and angles (computed, gas phase, atoms numbered as in the SMILES, hydrogens last)

COc1ccc(-c2ccncc2)s1:

bond: length (Å)
- C1-O2: 1.421
- O2-C3: 1.344
- C3:C4: 1.367
- C4:C5: 1.423
- C5:C6: 1.367
- C6-C7: 1.460
- C7:C8: 1.396
- C8:C9: 1.388
- C9:N10: 1.335
- N10:C11: 1.337
- C11:C12: 1.386
- C6:S13: 1.736
- S13:C3: 1.725
- C12:C7: 1.397

angle: value (degrees)
- C1-O2-C3: 114.4
- O2-C3-C4: 130.9
- O2-C3-S13: 116.6
- C4-C3-S13: 112.6
- C3-C4-C5: 111.3
- C4-C5-C6: 114.0
- C5-C6-C7: 128.6
- C5-C6-S13: 110.7
- C7-C6-S13: 120.7
- C6-C7-C8: 122.0
- C6-C7-C12: 121.3
- C8-C7-C12: 116.7
- C7-C8-C9: 119.4
- C8-C9-N10: 124.1

CO[C@]12NCN[C@H]1CC[C@]2(SC)C(F)(F)F:

bond: length (Å)
- C1-O2: 1.418
- O2-C3: 1.404
- C3-N4: 1.449
- N4-C5: 1.456
- C5-N6: 1.454
- N6-C7: 1.459
- C7-C8: 1.546
- C8-C9: 1.534
- C9-C10: 1.540
- C10-S11: 1.813
- S11-C12: 1.807
- C10-C13: 1.536
- C13-F14: 1.343
- C13-F15: 1.340
- C13-F16: 1.329
- C7-C3: 1.553
- C10-C3: 1.556

angle: value (degrees)
- C1-O2-C3: 114.7
- O2-C3-N4: 112.3
- O2-C3-C7: 115.6
- O2-C3-C10: 107.3
- N4-C3-C7: 103.2
- N4-C3-C10: 112.4
- C7-C3-C10: 106.0
- C3-N4-C5: 110.1
- N4-C5-N6: 101.9
- C5-N6-C7: 104.9
- N6-C7-C8: 116.2
- N6-C7-C3: 102.3
- C8-C7-C3: 105.5
- C7-C8-C9: 106.6

NC(=O)c1cccc2ccc(Cl)cc12:

bond: length (Å)
- N1-C2: 1.366
- C2=O3: 1.216
- C2-C4: 1.498
- C4:C5: 1.377
- C5:C6: 1.409
- C6:C7: 1.369
- C7:C8: 1.416
- C8:C9: 1.417
- C9:C10: 1.368
- C10:C11: 1.410
- C11-Cl12: 1.731
- C11:C13: 1.368
- C13:C14: 1.419
- C14:C4: 1.428
- C14:C8: 1.421

angle: value (degrees)
- N1-C2-O3: 122.0
- N1-C2-C4: 114.7
- O3-C2-C4: 123.3
- C2-C4-C5: 119.1
- C2-C4-C14: 120.8
- C5-C4-C14: 120.0
- C4-C5-C6: 121.3
- C5-C6-C7: 119.8
- C6-C7-C8: 120.7
- C7-C8-C9: 120.8
- C7-C8-C14: 119.9
- C9-C8-C14: 119.3
- C8-C9-C10: 121.1
- C9-C10-C11: 118.9